Distorted molecules: calculated positions (Å), relaxed positions (Å), forces (eV/Å, ±0.009) and work on the way back, half of force times distance (eV); atoms in the order of the SMILES, hydrogens last

C=CC/C=C(\C(N)=O)C1CC1

| atom | x (Å) | y (Å) | z (Å) | x0 (Å) | y0 (Å) | z0 (Å) | Fx (eV/Å) | Fy (eV/Å) | Fz (eV/Å) | work (eV) |
| --- | --- | --- | --- | --- | --- | --- | --- | --- | --- | --- |
| C1 | 1.983 | 0.922 | 2.422 | 1.941 | 0.958 | 2.335 | 0.855 | 4.158 | -4.469 | 0.251 |
| C2 | 1.110 | 0.148 | 2.957 | 1.112 | 0.068 | 2.876 | -1.356 | -2.866 | -0.570 | 0.136 |
| C3 | 0.037 | -0.542 | 2.169 | -0.078 | -0.557 | 2.202 | -5.379 | 0.187 | 2.360 | 0.347 |
| C4 | -0.621 | 0.150 | 1.005 | -0.469 | 0.133 | 0.936 | 2.344 | -2.868 | -2.111 | 0.275 |
| C5 | -0.750 | -0.377 | -0.273 | -0.697 | -0.396 | -0.276 | 1.294 | -0.237 | 4.527 | 0.030 |
| C6 | -0.575 | -1.837 | -0.422 | -0.632 | -1.876 | -0.518 | -0.049 | 1.929 | -6.767 | 0.289 |
| N7 | -0.426 | -2.232 | -1.812 | -0.431 | -2.231 | -1.817 | 0.883 | 0.016 | 0.189 | -0.003 |
| O8 | -0.725 | -2.659 | 0.376 | -0.774 | -2.716 | 0.355 | -0.321 | -3.338 | 4.104 | 0.060 |
| C9 | -0.955 | 0.493 | -1.357 | -1.028 | 0.456 | -1.455 | -6.798 | -2.817 | -3.720 | 0.483 |
| C10 | 0.064 | 0.948 | -2.337 | 0.073 | 0.895 | -2.400 | 0.181 | -0.755 | -2.978 | 0.115 |
| C11 | -0.704 | 1.857 | -1.446 | -0.631 | 1.897 | -1.529 | 1.798 | 4.707 | 0.127 | 0.154 |
| H12 | 1.727 | 1.430 | 1.283 | 1.811 | 1.318 | 1.322 | 1.029 | -1.655 | 3.260 | 0.199 |
| H13 | 2.839 | 1.329 | 2.937 | 2.783 | 1.344 | 2.891 | 0.019 | 0.030 | 0.001 | 0.000 |
| H14 | 1.318 | -0.283 | 3.905 | 1.299 | -0.269 | 3.889 | -0.075 | -0.194 | 0.866 | -0.008 |
| H15 | 0.036 | -1.633 | 2.014 | 0.099 | -1.615 | 2.029 | 0.916 | 0.607 | 0.146 | 0.035 |
| H16 | -0.982 | -0.498 | 2.910 | -0.927 | -0.512 | 2.892 | 2.358 | -0.262 | -1.146 | 0.077 |
| H17 | -0.692 | 1.170 | 1.054 | -0.566 | 1.210 | 1.020 | -0.382 | 2.480 | 0.390 | 0.019 |
| H18 | -0.155 | -1.486 | -2.502 | -0.181 | -1.548 | -2.507 | -0.314 | -1.549 | 1.093 | 0.049 |
| H19 | -0.162 | -3.254 | -1.996 | -0.301 | -3.207 | -2.010 | -0.511 | 2.446 | 0.443 | 0.090 |
| H20 | -2.065 | 0.241 | -1.895 | -1.964 | 0.207 | -1.940 | 2.904 | 0.516 | 1.222 | 0.110 |
| H21 | 1.000 | 0.573 | -1.916 | 1.085 | 0.636 | -2.124 | 0.326 | 0.729 | -0.970 | 0.138 |
| H22 | -0.164 | 1.037 | -3.530 | -0.131 | 0.906 | -3.460 | 0.856 | -0.716 | 3.270 | 0.175 |
| H23 | -1.382 | 2.538 | -1.977 | -1.322 | 2.578 | -2.001 | 0.180 | -0.468 | 0.592 | -0.011 |
| H24 | -0.014 | 2.357 | -0.756 | -0.069 | 2.318 | -0.710 | -0.757 | -0.081 | 0.143 | 0.026 |

Sum of the work: 3.037 eV. Energy above the relaxed shape: 3.249 eV

C=C/C=C(/C(=O)C(F)(F)F)S(C)(=O)=O

| atom | x (Å) | y (Å) | z (Å) | x0 (Å) | y0 (Å) | z0 (Å) | Fx (eV/Å) | Fy (eV/Å) | Fz (eV/Å) | work (eV) |
| --- | --- | --- | --- | --- | --- | --- | --- | --- | --- | --- |
| C1 | 0.714 | -2.469 | 2.466 | 0.768 | -2.451 | 2.435 | 2.663 | -1.141 | -1.949 | 0.092 |
| C2 | 0.088 | -1.557 | 1.706 | 0.080 | -1.543 | 1.727 | -1.940 | 1.228 | 2.028 | 0.038 |
| C3 | 0.423 | -1.257 | 0.352 | 0.441 | -1.272 | 0.351 | 0.611 | -0.386 | -0.742 | 0.009 |
| C4 | -0.046 | -0.328 | -0.535 | -0.071 | -0.346 | -0.487 | -2.351 | -0.533 | 3.899 | 0.128 |
| C5 | 0.429 | -0.304 | -1.844 | 0.489 | -0.313 | -1.872 | 4.148 | -0.578 | -4.218 | 0.186 |
| O6 | 0.855 | -1.293 | -2.465 | 0.826 | -1.318 | -2.443 | -1.304 | 1.280 | 1.302 | 0.017 |
| C7 | 0.881 | 1.059 | -2.568 | 0.772 | 1.031 | -2.592 | -5.465 | -0.941 | 1.237 | 0.296 |
| F8 | 0.785 | 2.087 | -1.663 | 0.810 | 2.055 | -1.731 | 1.178 | -0.565 | -1.333 | 0.069 |
| F9 | 1.980 | 0.937 | -3.179 | 1.965 | 0.957 | -3.170 | 1.891 | 0.576 | -0.205 | -0.009 |
| F10 | -0.109 | 1.258 | -3.508 | -0.127 | 1.288 | -3.525 | 1.149 | 0.429 | 0.602 | -0.009 |
| S11 | -1.498 | 0.703 | -0.063 | -1.452 | 0.683 | -0.064 | 2.999 | 1.515 | 0.077 | 0.054 |
| C12 | -0.820 | 2.014 | 0.961 | -0.788 | 1.973 | 0.938 | 3.788 | -1.981 | -0.808 | 0.111 |
| O13 | -2.305 | -0.010 | 0.853 | -2.334 | -0.083 | 0.762 | -1.250 | -1.003 | -0.052 | 0.057 |
| O14 | -1.891 | 1.298 | -1.297 | -1.918 | 1.240 | -1.296 | -0.989 | -0.359 | -0.219 | 0.024 |
| H15 | 1.606 | -3.016 | 2.006 | 1.595 | -2.993 | 1.997 | -1.267 | 0.695 | 0.362 | 0.013 |
| H16 | 0.611 | -2.790 | 3.479 | 0.511 | -2.672 | 3.460 | -0.862 | 0.493 | 0.452 | 0.068 |
| H17 | -0.738 | -0.976 | 2.162 | -0.759 | -1.023 | 2.161 | 0.536 | -0.539 | -0.326 | 0.007 |
| H18 | 1.214 | -1.923 | 0.039 | 1.242 | -1.882 | -0.056 | 0.257 | 0.122 | -0.691 | 0.039 |
| H19 | 0.026 | 2.545 | 0.397 | -0.073 | 2.551 | 0.365 | -1.757 | -0.393 | 0.869 | 0.072 |
| H20 | -1.646 | 2.532 | 1.291 | -1.642 | 2.586 | 1.220 | -1.565 | 1.610 | 0.457 | 0.024 |
| H21 | -0.350 | 1.494 | 1.840 | -0.333 | 1.531 | 1.821 | -0.470 | 0.468 | -0.743 | 0.012 |

Sum of the work: 1.296 eV. Energy above the relaxed shape: 1.293 eV